Computed conformers of CN[C@H]1CC[C@H](C)[C@@](/C=N/c2cn[nH]c2B(O)O)([C@@H](O)C=O)C1 (isolated molecules, atoms numbered as in the SMILES, hydrogens last, machine-learned potential, ±0.1 kcal/mol)

conformer,shape,ΔE (kcal/mol)
1,C1-N2-C3-C4 -74°; C6-C8-C9-N10 -128°; C9-N10-C11-C12 2°; N14-C15-B16-O17 178°; C15-B16-O17-H40 -1°; N2 on C3 equatorial; C7 on C6 equatorial; C9 on C8 axial; C19 on C8 equatorial; hydrogen bond O17-H···N10 1.93 Å,0.00
2,C1-N2-C3-C4 63°; C6-C8-C9-N10 -168°; C9-N10-C11-C12 19°; N14-C15-B16-O17 1°; C15-B16-O17-H40 180°; N2 on C3 equatorial; C7 on C6 equatorial; C9 on C8 axial; C19 on C8 equatorial; hydrogen bond O18-H···N10 2.16 Å; hydrogen bond O20-H···N10 2.11 Å,0.60
3,C1-N2-C3-C4 72°; C6-C8-C9-N10 -177°; C9-N10-C11-C12 141°; N14-C15-B16-O17 178°; C15-B16-O17-H40 -177°; N2 on C3 equatorial; C7 on C6 equatorial; C9 on C8 axial; C19 on C8 equatorial; hydrogen bond O20-H···N10 2.04 Å,5.72
4,C1-N2-C3-C4 -52°; C6-C8-C9-N10 138°; C9-N10-C11-C12 140°; N14-C15-B16-O17 -34°; C15-B16-O17-H40 -10°; N2 on C3 equatorial; C7 on C6 equatorial; C9 on C8 axial; C19 on C8 equatorial; hydrogen bond O20-H···N10 2.01 Å,7.22
5,C1-N2-C3-C4 165°; C6-C8-C9-N10 152°; C9-N10-C11-C12 155°; N14-C15-B16-O17 0°; C15-B16-O17-H40 -179°; N2 on C3 equatorial; C7 on C6 equatorial; C9 on C8 axial; C19 on C8 equatorial; hydrogen bond O20-H···N10 2.10 Å,7.81